Distorted molecules: calculated forces (nN, ±0.014) and positions (pm); atoms in the order of the SMILES, hydrogens last

O=C(O)C1=C[C@@H]2CC[C@H]1C2:

Energy above the relaxed shape: 258 zJ

{"atoms": ["O", "C", "O", "C", "C", "C", "C", "C", "C", "C", "H", "H", "H", "H", "H", "H", "H", "H", "H", "H"],
 "forces": [[-2.931, 4.645, -0.645], [5.789, -11.08, 1.582], [-6.502, -6.024, -0.702], [2.863, 10.643, -1.634], [-2.57, -3.068, -0.741], [1.379, -0.126, 3.628], [0.084, 1.348, -4.867], [-7.643, 1.542, 3.576], [2.2, -4.149, 0.661], [-2.997, 1.333, -3.686], [1.5, 6.066, -0.202], [2.734, 0.063, 1.243], [0.637, -0.713, -0.533], [0.768, 0.29, 1.822], [-0.314, -1.488, 1.016], [3.701, 0.428, -0.079], [0.881, -0.646, -0.247], [-0.831, 0.583, -1.05], [-0.18, -0.321, 0.743], [1.435, 0.673, 0.118]],
 "positions": [[-24.8, -302.0, 73.4], [-103.8, -203.1, 50.5], [-225.9, -226.6, 21.9], [-63.5, -73.9, 46.1], [-130.3, 37.8, -3.3], [-37.5, 153.2, -15.4], [64.4, 120.8, -125.1], [152.0, -1.7, -81.8], [80.3, -20.3, 66.2], [57.5, 118.5, 115.7], [-242.1, -333.1, 27.7], [-236.7, 35.7, -46.0], [-85.8, 252.3, -13.8], [10.9, 96.4, -222.6], [120.8, 213.9, -154.1], [250.2, 22.3, -64.3], [127.7, -86.2, -143.3], [141.6, -84.3, 134.4], [-0.9, 128.7, 205.3], [141.8, 183.1, 116.1]]}

Bond to hydrogen, length, relaxed length, force on H away from its neighbour:
O3–H11 107.9 96.4 -6.224
C5–H12 114.7 108.0 -3.001
C6–H13 110.3 108.6 -0.928
C7–H14 113.9 108.8 -1.983
C7–H15 112.6 108.9 -1.649
C8–H16 102.6 108.9 3.629
C8–H17 107.3 108.9 0.451
C9–H18 111.8 108.5 -1.430
C10–H19 107.4 108.8 0.687
C10–H20 106.2 109.0 1.549

COCOC(=O)OCc1ccc([N+](=O)[O-])cc1:

Energy above the relaxed shape: 399 zJ

{"atoms": ["C", "O", "C", "O", "C", "O", "O", "C", "C", "C", "C", "C", "N", "O", "O", "C", "C", "H", "H", "H", "H", "H", "H", "H", "H", "H", "H", "H"],
 "forces": [[3.978, 4.626, -0.428], [-3.698, -1.533, 2.968], [-3.716, -1.639, -5.971], [2.138, -3.359, 0.911], [-6.024, -24.158, -14.112], [8.158, 21.028, 15.853], [-1.924, 5.055, -1.345], [-3.1, -2.099, -1.121], [0.393, 2.189, 3.393], [1.76, 3.839, -1.211], [-2.347, -0.672, 4.612], [-2.222, -6.135, 0.051], [0.566, 2.286, 1.641], [0.249, 0.493, -0.554], [0.207, -1.903, -1.858], [-1.15, 1.265, 2.899], [3.596, -1.136, -7.933], [-1.296, 0.268, -2.242], [-1.493, 1.101, 1.169], [1.944, -3.681, 0.856], [0.323, 0.541, 0.985], [2.013, 2.323, 1.121], [0.594, 0.451, 0.28], [0.976, 0.445, 0.396], [0.277, -2.324, -1.878], [0.736, 2.112, -0.629], [-0.152, 1.238, 1.069], [-0.788, -0.62, 1.083]],
 "positions": [[-309.8, 118.8, -236.4], [-202.6, 224.3, -216.6], [-92.6, 216.3, -293.3], [-23.4, 96.8, -284.0], [70.5, 96.4, -186.8], [98.3, 179.7, -127.3], [127.0, -41.4, -175.4], [223.9, -49.6, -67.2], [145.5, -79.0, 57.6], [100.5, -209.6, 86.9], [45.4, -236.0, 206.5], [31.0, -127.5, 298.4], [-41.5, -160.3, 425.4], [-80.5, -274.3, 445.7], [-55.3, -66.3, 507.2], [68.1, -1.2, 272.7], [125.5, 26.7, 156.3], [-337.4, 125.3, -337.2], [-386.6, 137.6, -167.7], [-271.5, 25.6, -218.9], [-123.0, 211.1, -401.5], [-34.8, 301.1, -280.0], [284.6, 38.7, -63.8], [275.6, -140.2, -98.0], [117.6, -282.7, 15.6], [9.4, -338.0, 237.1], [49.2, 71.5, 346.7], [165.8, 123.9, 123.4]]}

Bond to hydrogen, length, relaxed length, force on H away from its neighbour:
C1–H18 104.7 109.3 2.516
C1–H19 104.7 108.4 2.059
C1–H20 102.3 109.0 4.229
C3–H21 112.5 109.0 -1.060
C3–H22 103.5 108.4 3.172
C8–H23 107.2 108.6 0.717
C8–H24 108.8 108.7 -0.019
C10–H25 103.5 108.2 2.980
C11–H26 112.4 107.9 -2.323
C16–H27 105.4 107.8 1.631
C17–H28 110.2 108.0 -1.158